# Bonds broken and formed (computed, isolated molecules, 298.15 K, bond dissociation enthalpies in kJ/mol, ±1.9 kJ/mol)

COC1COC1=O + Br (hydrogen bromide) → CBr (bromomethane) + O=C1OCC1O; broken C-O in COC1COC1=O 346.0, Br-H in Br (hydrogen bromide) 364.7; formed C-Br in CBr (bromomethane) 293.5, O-H in O=C1OCC1O 435.7; ΔH 710.7 - 729.2 = -18.5 kJ/mol